Geometry and vibrations (computed, isolated molecules, Å, at the energy minimum)

CCC[P@@](C)/C=C/[C@H]1CC[C@@H]2OC[C@H](OC)[C@H]2C1, C15H27O2P:

Vibrational wavenumbers, cm⁻¹: 14, 30, 40, 45, 55, 74, 107, 113, 120, 152, 170, 192, 202, 218, 224, 244, 248, 268, 274, 296, 318, 334, 363, 414, 435, 448, 474, 491, 537, 551, 667, 687, 695, 704, 733, 781, 809, 816, 842, 853, 870, 902, 907, 914, 928, 946, 976, 1009, 1015, 1025, 1043, 1053, 1057, 1062, 1080, 1101, 1107, 1121, 1137, 1152, 1169, 1175, 1185, 1191, 1211, 1234, 1250, 1256, 1258, 1260, 1271, 1287, 1297, 1310, 1319, 1319, 1334, 1336, 1347, 1354, 1370, 1372, 1377, 1394, 1401, 1414, 1432, 1436, 1456, 1471, 1481, 1483, 1490, 1499, 1499, 1502, 1505, 1506, 1510, 1513, 1516, 1665, 2926, 2982, 2986, 2996, 3014, 3015, 3022, 3023, 3030, 3030, 3032, 3039, 3042, 3052, 3057, 3078, 3080, 3080, 3097, 3106, 3109, 3112, 3117, 3118, 3125, 3126, 3141
Zero-point energy: 251.1 kcal/mol
Entropy at 298.15 K (vibrations below 60 cm^-1 counted as 60): 622.3 J/(mol K)
Rotational constants (GHz): 0.553, 0.157, 0.130

45
CCC[P@@](C)/C=C/[C@H]1CC[C@@H]2OC[C@H](OC)[C@H]2C1 C15H27O2P
C 0.6228 -4.0490 -3.6942
C 0.4584 -3.6754 -2.2262
C -0.9152 -4.0662 -1.6938
P -1.3389 -3.6817 0.0657
C 0.1135 -4.4131 0.9284
C -0.8862 -1.9280 0.1677
C -1.7932 -1.0037 0.5027
C -1.5599 0.4711 0.6525
C -1.9734 0.9092 2.0711
C -1.7984 2.4121 2.3172
C -0.3703 2.7603 1.9934
O -0.0643 4.1420 2.0795
C 1.1833 4.2889 1.3988
C 1.2862 3.1303 0.3699
O 1.4053 3.5616 -0.9679
C 2.6904 4.0653 -1.2554
C -0.0346 2.4102 0.5602
C -0.1352 0.9196 0.3154
H -0.0982 -3.5150 -4.3132
H 1.6214 -3.8069 -4.0565
H 0.4608 -5.1169 -3.8430
H 1.2371 -4.1664 -1.6402
H 0.6073 -2.6004 -2.1082
H -1.0616 -5.1453 -1.8058
H -1.6949 -3.5940 -2.2980
H 1.0638 -3.9971 0.5944
H 0.1229 -5.4914 0.7679
H 0.0102 -4.2330 1.9973
H 0.1394 -1.6293 -0.0321
H -2.8071 -1.3373 0.7126
H -2.2365 0.9787 -0.0475
H -3.0107 0.6208 2.2473
H -1.3669 0.3519 2.7915
H -2.0442 2.6616 3.3495
H -2.4595 2.9877 1.6653
H 0.2964 2.1985 2.6696
H 2.0009 4.2502 2.1239
H 1.1881 5.2569 0.9006
H 2.1338 2.4763 0.6127
H 2.6935 4.3614 -2.3001
H 2.9317 4.9363 -0.6391
H 3.4565 3.3004 -1.0940
H -0.7591 2.9342 -0.0722
H 0.1045 0.6751 -0.7209
H 0.5801 0.3897 0.9530

CCC[P@@](C)/C=C/[C@H]1CC[C@H]2OC[C@@H](OC)[C@H]2C1, C15H27O2P:

Vibrational wavenumbers, cm⁻¹: 12, 31, 45, 55, 67, 84, 90, 118, 125, 130, 168, 173, 185, 208, 224, 240, 250, 256, 272, 289, 336, 346, 365, 392, 425, 434, 468, 510, 541, 622, 692, 697, 712, 729, 752, 786, 804, 824, 832, 856, 881, 905, 911, 912, 920, 933, 965, 982, 993, 1004, 1036, 1051, 1063, 1064, 1095, 1103, 1106, 1115, 1134, 1138, 1148, 1171, 1185, 1191, 1201, 1221, 1243, 1249, 1249, 1256, 1262, 1286, 1309, 1316, 1320, 1328, 1333, 1338, 1350, 1368, 1373, 1375, 1385, 1392, 1408, 1411, 1415, 1425, 1461, 1472, 1477, 1478, 1481, 1484, 1498, 1499, 1502, 1506, 1514, 1516, 1529, 1672, 2968, 2987, 2999, 3004, 3006, 3023, 3033, 3033, 3034, 3038, 3040, 3045, 3054, 3057, 3058, 3077, 3084, 3085, 3088, 3092, 3096, 3110, 3112, 3113, 3118, 3129, 3143
Zero-point energy: 251.1 kcal/mol
Entropy at 298.15 K (vibrations below 60 cm^-1 counted as 60): 623.8 J/(mol K)
Rotational constants (GHz): 0.777, 0.130, 0.116

45
CCC[P@@](C)/C=C/[C@H]1CC[C@H]2OC[C@@H](OC)[C@H]2C1 C15H27O2P
C 0.0890 4.1109 -5.5097
C 0.0960 4.2307 -3.9918
C -0.0286 2.8729 -3.3079
P 0.0910 2.9753 -1.4678
C -1.5452 3.7407 -1.1105
C -0.3129 1.2550 -1.0673
C 0.4598 0.5048 -0.2754
C 0.1925 -0.9202 0.0919
C 1.3240 -1.8321 -0.3882
C 1.0316 -3.2871 -0.0475
C 0.7271 -3.4890 1.4206
O 1.9178 -3.2970 2.1859
C 1.5383 -2.9891 3.5243
C 0.0273 -2.7310 3.5131
O -0.2629 -1.6592 4.3768
C -1.6490 -1.5039 4.5862
C -0.2630 -2.4980 2.0246
C 0.0434 -1.0618 1.6085
H -0.8352 3.6491 -5.8579
H 0.1775 5.0862 -5.9868
H 0.9187 3.4920 -5.8516
H -0.7249 4.8777 -3.6755
H 1.0173 4.7160 -3.6625
H -0.9691 2.3899 -3.5934
H 0.7824 2.2193 -3.6394
H -2.3591 3.2128 -1.6114
H -1.5457 4.7811 -1.4330
H -1.7184 3.7225 -0.0356
H -1.2162 0.8173 -1.4925
H 1.3605 0.9449 0.1480
H -0.7405 -1.2342 -0.3905
H 2.2551 -1.5219 0.0919
H 1.4599 -1.7213 -1.4648
H 1.8718 -3.9266 -0.3201
H 0.1655 -3.6295 -0.6203
H 0.3602 -4.5124 1.5783
H 2.0634 -2.0910 3.8494
H 1.8031 -3.8146 4.1864
H -0.5155 -3.6224 3.8517
H -1.7776 -0.6825 5.2847
H -2.1733 -1.2683 3.6559
H -2.0839 -2.4128 5.0131
H -1.2875 -2.7634 1.7551
H 0.9736 -0.7347 2.0801
H -0.7382 -0.3951 1.9749

NC(=O)NC(=S)NCl, C2H4ClN3OS:

Vibrational wavenumbers, cm⁻¹: 54, 99, 133, 166, 272, 319, 325, 413, 469, 538, 599, 631, 640, 661, 775, 799, 826, 1027, 1126, 1221, 1321, 1381, 1469, 1540, 1613, 1813, 3491, 3563, 3592, 3715
Zero-point energy: 49.5 kcal/mol
Entropy at 298.15 K (vibrations below 60 cm^-1 counted as 60): 389.6 J/(mol K)
Rotational constants (GHz): 1.831, 1.041, 0.667

12
NC(=O)NC(=S)NCl C2H4ClN3OS
N 1.2070 0.2607 1.7051
C -0.1064 0.3613 1.4685
O -0.9596 0.6266 2.2865
N -0.5401 0.1367 0.1332
C 0.1180 -0.1836 -0.9992
S 1.7382 -0.4554 -1.2271
N -0.6694 -0.2253 -2.1296
Cl -2.3573 -0.4966 -2.0305
H 1.5085 0.4316 2.6454
H 1.8544 0.0424 0.9617
H -1.5434 0.2443 0.0742
H -0.2498 -0.7427 -2.8880